Proton affinities, computed (isolated molecules, 298.15 K, ±2 kJ/mol)

C=CC(CC#N)OC=C[N+](=O)[O-]:

ion formed: atom | proton affinity (kJ/mol)
- C=CC(CC#[NH+])OC=C[N+](=O)[O-]: N | 792

C=CC(CC#N)OC=C[SiH3]:

- C=CC(CC#[NH+])OC=C[SiH3]: N | 802
- C=CC(CC#N)[OH+]C=C[SiH3]: O | 773

C=CC(CC(=O)O)OC=CC=O:

- C=CC(CC(=O)O)OC=CC=[OH+]: O | 912
- C=CC(CC(O)=[OH+])OC=CC=O: O | 820

C=CC(CC(C)=O)OC=C[Si](C)(C)C:

- C=CC(CC(C)=O)[OH+]C=C[Si](C)(C)C: O | 888
- C=CC(CC(C)=[OH+])OC=C[Si](C)(C)C: O | 879

C=CC(CC)OC=CC#N:

- C=CC(CC)OC=CC#[NH+]: N | 852
- C=CC(CC)[OH+]C=CC#N: O | 770

C=CC(CCO)OC=CCC:

- C=CC(CCO)[OH+]C=CCC: O | 881

C=CC(CCO)OC=CCC(C)=O:

- C=CC(CC[OH2+])OC=CCC(C)=O: O | 926
- C=CC(CCO)OC=CCC(C)=[OH+]: O | 923

C=CC(CCO)OC=CCCO:

- C=CC(CCO)OC=CCC[OH2+]: O | 915
- C=CC(CCO)[OH+]C=CCCO: O | 890

C=CC(CCl)OC=CC#N:

- C=CC(CCl)OC=CC#[NH+]: N | 847
- C=CC(CCl)[OH+]C=CC#N: O | 761

C=CC(CF)OC=COC(C)=O:

- C=CC(CF)OC=COC(C)=[OH+]: O | 859
- C=CC(CF)[OH+]C=COC(C)=O: O | 803
- C=CC(CF)OC=C[OH+]C(C)=O: O | 787

C=CC(CF)OC=C[SiH3]:

- C=CC(CF)[OH+]C=C[SiH3]: O | 791

C=CC(CN)OC=COC(F)(F)F:

- C=CC(C[NH3+])OC=COC(F)(F)F: N | 935